# Electron affinities of radicals (calculated, isolated molecules, 298.15 K, ±2 kJ/mol)

radical	anion	electron affinity (kJ/mol)
COC(=O)C1CCN([NH])C(=O)C1	COC(=O)C1CCN([NH-])C(=O)C1	98
CN1CCC[CH]C1=O	CN1CCC[CH-]C1=O	128
COC(=O)C1CCN(C[NH])C(=O)C1	COC(=O)C1CCN(C[NH-])C(=O)C1	142
COC(=O)C1[CH]C(=O)N(CN)CC1	COC(=O)C1[CH-]C(=O)N(CN)CC1	176
COC(=O)C1[CH]C(=O)N(N)CC1	COC(=O)C1[CH-]C(=O)N(N)CC1	178
COC(=O)[C]1CCN(N)C(=O)C1	COC(=O)[C-]1CCN(N)C(=O)C1	181
COC(=O)[C]1CCN(C(=O)OC)C(=O)C1	COC(=O)[C-]1CCN(C(=O)OC)C(=O)C1	186
COC(=O)[C]1CCN(CN)C(=O)C1	COC(=O)[C-]1CCN(CN)C(=O)C1	186
CN1CCC(O)[CH]C1=O	CN1CCC(O)[CH-]C1=O	186
COC(=O)[C]1CCN(C(N)=O)C(=O)C1	COC(=O)[C-]1CCN(C(N)=O)C(=O)C1	187
COC(=O)[C]1CCN(C(C)=O)C(=O)C1	COC(=O)[C-]1CCN(C(C)=O)C(=O)C1	188
[CH2]C(=O)N1CCC(C(=O)OC)CC1=O	[CH2-]C(=O)N1CCC(C(=O)OC)CC1=O	195
COC(=O)[C]1CCN(Br)C(=O)C1	COC(=O)[C-]1CCN(Br)C(=O)C1	199
COC(=O)[C]1CCN(Cl)C(=O)C1	COC(=O)[C-]1CCN(Cl)C(=O)C1	200
COC(=O)C1[CH]C(=O)N(Cl)CC1	COC(=O)C1[CH-]C(=O)N(Cl)CC1	203
COC(=O)C1[CH]C(=O)N(Br)CC1	COC(=O)C1[CH-]C(=O)N(Br)CC1	205
COC(=O)[C]1CCN(C(F)(F)F)C(=O)C1	COC(=O)[C-]1CCN(C(F)(F)F)C(=O)C1	205
COC(=O)C1[CH]C(=O)N(C(=O)OC)CC1	COC(=O)C1[CH-]C(=O)N(C(=O)OC)CC1	209
CN1CC[C](S(C)(=O)=O)CC1=O	CN1CC[C-](S(C)(=O)=O)CC1=O	210
CN1CCC(S(C)(=O)=O)[CH]C1=O	CN1CCC(S(C)(=O)=O)[CH-]C1=O	211
COC(=O)C1[CH]C(=O)N(C(F)(F)F)CC1	COC(=O)C1[CH-]C(=O)N(C(F)(F)F)CC1	217
COC(=O)C1[CH]C(=O)N(C(C)=O)CC1	COC(=O)C1[CH-]C(=O)N(C(C)=O)CC1	221
COC(=O)C1[CH]C(=O)N(C(N)=O)CC1	COC(=O)C1[CH-]C(=O)N(C(N)=O)CC1	227
CN1CCC([O])CC1=O	CN1CCC([O-])CC1=O	233
CN1CCC([S])CC1=O	CN1CCC([S-])CC1=O	239
[CH2]S(=O)(=O)C1CCN(C)C(=O)C1	[CH2-]S(=O)(=O)C1CCN(C)C(=O)C1	249
COC(=O)C1CCN(C([NH])=O)C(=O)C1	COC(=O)C1CCN(C([NH-])=O)C(=O)C1	288